Tautomeric equilibria (calculated, gas phase, 298.15 K, ±0.4 kcal/mol):

{"tautomer_a": "CC#CCC(=O)N(C)C", "tautomer_b": "CC#CC=C(O)N(C)C", "delta_h_a_to_b_kcal_per_mol": 14.3, "delta_g_a_to_b_kcal_per_mol": 15.1}
{"tautomer_a": "CC#CCN(C)C(C)=O", "tautomer_b": "C=C(O)N(C)CC#CC", "delta_h_a_to_b_kcal_per_mol": 23.2, "delta_g_a_to_b_kcal_per_mol": 23.9}
{"tautomer_a": "CC(=O)N(C)CC#N", "tautomer_b": "C=C(O)N(C)CC#N", "delta_h_a_to_b_kcal_per_mol": 22.7, "delta_g_a_to_b_kcal_per_mol": 23.3}